## Coronene with one boron and one nitrogen in place of carbons (rim: carbons with hydrogen; hub: inner ring) (±0.3 kcal/mol), calculated

| boron at | nitrogen at | bonds between them | energy above the best (kcal/mol) |
| --- | --- | --- | --- |
| hub | rim | 2 | 42.5 |
| middle | middle | 3 | 39.5 |
| middle | rim | 6 | 52.3 |
| hub | hub | 2 | 56.3 |
| rim | hub | 4 | 60.5 |
| middle | hub | 4 | 58.3 |
| rim | rim | 6 | 55.0 |

---

boron at,nitrogen at,bonds between them,energy above the best (kcal/mol)
middle,rim,2,34.8
rim,rim,5,53.3
middle,middle,5,54.0
hub,rim,5,55.8
middle,hub,1,13.7
rim,rim,2,43.7
middle,rim,4,46.5
hub,middle,1,16.2
hub,middle,2,49.1
rim,rim,7,48.4
hub,rim,3,36.3
rim,middle,5,51.7

---

## Coronene with one boron and one nitrogen in place of carbons (rim: carbons with hydrogen; hub: inner ring) (±1.3 kJ/mol)

boron at: hub, middle, rim, rim, hub, rim, hub, middle, rim, rim, middle, rim, rim, middle, hub, middle, rim, rim, rim, hub
nitrogen at: middle, rim, middle, hub, hub, middle, hub, hub, middle, rim, rim, middle, rim, middle, middle, hub, hub, hub, rim, rim
bonds between them: 4, 1, 2, 2, 1, 4, 3, 2, 6, 1, 5, 1, 3, 4, 3, 3, 5, 3, 4, 4
energy above the best (kJ/mol): 260, 41, 193, 208, 89, 242, 242, 192, 262, 0, 171, 86, 175, 228, 242, 226, 263, 186, 206, 223